Isomers, computed (isolated molecules, 298.15 K, ±0.2 kcal/mol)

C5H6S:

isomer: enthalpy above the lowest of these (kcal/mol)
Cc1ccsc1: 0.0
Cc1cccs1: 0.1

C6H11BrO:

OC[C@H]1CCC[C@H]1Br: 0.0
OC[C@H]1CCC[C@@H]1Br: 0.8